Vibrations of C#CCC(=O)/C=C(\O)c1cccs1, C10H8O2S, computed (gas phase, harmonic)

Vibrational wavenumbers, cm⁻¹: 12, 39, 73, 94, 124, 144, 226, 263, 295, 310, 366, 439, 465, 516, 563, 568, 590, 645, 647, 664, 718, 726, 767, 791, 818, 868, 875, 931, 939, 942, 958, 1002, 1054, 1089, 1105, 1201, 1231, 1254, 1300, 1315, 1386, 1390, 1447, 1467, 1479, 1555, 1644, 1673, 2181, 3057, 3095, 3100, 3224, 3235, 3240, 3255, 3462
Zero-point energy: 400 kJ/mol
Entropy at 298.15 K (vibrations below 60 cm^-1 counted as 60): 463.4 J/(mol K)
Rotational constants (GHz): 1.281, 0.417, 0.315